Geometry (calculated, isolated molecules, Å, at the energy minimum)

17
C4H10N2O
H 0.06 0.57 -1.95
H -0.20 -1.39 1.28
H -0.60 1.46 0.89
C 1.36 -0.50 0.20
O 1.77 -1.25 -0.66
C -1.01 -0.72 -0.58
H -2.04 -0.85 -0.22
N -0.42 0.65 1.47
H -1.29 1.37 -1.14
H -1.60 0.23 -2.43
N 2.14 0.39 0.85
H 3.13 0.36 0.69
H -0.71 -1.64 -1.07
C -0.11 -0.51 0.64
H 1.75 0.90 1.62
H -1.27 0.48 2.00
C -0.96 0.43 -1.58

Structure: CC[C@H](N)C(N)=O